# Calculated conformers (gas phase, atoms numbered as in the SMILES, hydrogens last, ±0.1 kcal/mol)

## CC(=O)OCC(=O)NCS

conformer: shape | relative energy (kcal/mol)
- 1: C1-C2-O4-C5 -178°; C2-O4-C5-C6 -87°; O4-C5-C6-O7 -101°; C5-C6-N8-C9 -170°; C6-N8-C9-S10 74°; hydrogen bond N8-H···O3 2.04 Å | 0.00
- 2: C1-C2-O4-C5 180°; C2-O4-C5-C6 179°; O4-C5-C6-O7 176°; C5-C6-N8-C9 174°; C6-N8-C9-S10 -76° | 0.15
- 3: C1-C2-O4-C5 177°; C2-O4-C5-C6 95°; O4-C5-C6-O7 -178°; C5-C6-N8-C9 174°; C6-N8-C9-S10 -77° | 0.66

## CCC/C(CC)=N/O

- 1: C1-C2-C3-C4 -65°; C2-C3-C4-C5 -64°; C3-C4-C5-C6 103°; C4-N7-O8-H21 -177° | 0.00
- 2: C1-C2-C3-C4 -65°; C2-C3-C4-C5 -72°; C3-C4-C5-C6 -97°; C4-N7-O8-H21 180° | 0.17
- 3: C1-C2-C3-C4 -179°; C2-C3-C4-C5 62°; C3-C4-C5-C6 -104°; C4-N7-O8-H21 178° | 0.18
- 4: C1-C2-C3-C4 176°; C2-C3-C4-C5 -75°; C3-C4-C5-C6 -97°; C4-N7-O8-H21 179° | 0.20
- 5: C1-C2-C3-C4 -71°; C2-C3-C4-C5 167°; C3-C4-C5-C6 -96°; C4-N7-O8-H21 179° | 0.65

## CCC/C(CC)=N\O

- 1: C1-C2-C3-C4 178°; C2-C3-C4-C5 -97°; C3-C4-C5-C6 175°; C4-N7-O8-H21 178° | 0.00
- 2: C1-C2-C3-C4 -178°; C2-C3-C4-C5 -103°; C3-C4-C5-C6 61°; C4-N7-O8-H21 178° | 0.03
- 3: C1-C2-C3-C4 179°; C2-C3-C4-C5 -97°; C3-C4-C5-C6 -73°; C4-N7-O8-H21 179° | 0.04
- 4: C1-C2-C3-C4 -65°; C2-C3-C4-C5 -80°; C3-C4-C5-C6 -75°; C4-N7-O8-H21 179° | 0.48